**Vibrations of O[C@H]1C[C@@H]1/C=C/S, C5H8OS, computed (gas phase, harmonic)**

Harmonic vibrations (cm^-1): 59, 134, 145, 253, 287, 304, 330, 345, 453, 557, 772, 788, 823, 886, 916, 941, 958, 985, 1063, 1087, 1112, 1122, 1195, 1228, 1282, 1299, 1326, 1354, 1436, 1502, 1671, 2704, 3135, 3138, 3155, 3157, 3182, 3250, 3838
Zero-point energy: 74.6 kcal/mol
Entropy at 298.15 K (vibrations below 60 cm^-1 counted as 60): 371.9 J/(mol K)
Rotational constants (GHz): 8.437, 0.792, 0.766